## Heats of reaction (computed, gas phase, 298.15 K, machine-learned potential, ±3 kJ/mol)

| reaction | reaction enthalpy (kJ/mol) | ΔG (kJ/mol) |
| --- | --- | --- |
| Sc1cncnc1 + chlorine (ClCl) = Sc1cncnc1Cl + hydrogen chloride (Cl) | -129.8 | -125.7 |
| COC(=O)C(C)(N)O + chlorine (ClCl) = COC(=O)C(N)(O)CCl + hydrogen chloride (Cl) | -111.0 | -108.9 |
| COC(=O)C1CCCN1 + water (O) = methanol (CO) + O=C(O)C1CCCN1 | 14.6 | 11.5 |